Reaction energies, calculated (gas phase, 298.15 K, machine-learned potential, ±4 kJ/mol):

reaction: type | ΔH (kJ/mol) | ΔG (kJ/mol) | log10 K
C1CC(OCC2CCCCC3CCCC32)C1 + [H][H] (hydrogen) -> CCC(C)OCC1CCCCC2CCCC21: opening of the four-membered ring with hydrogen | -141 | -114 | 19.9
C1CC23CCNCC2CNCCC3CN1 + ClCl (chlorine) -> ClC1NCCC23CCNCC2CNCCC13 + Cl (hydrogen chloride): chlorination of a saturated carbon | -141 | -139 | 24.3
C1CC23NCSCCC2CCC3N1 + ClCl (chlorine) -> ClC1CC2CCC3NCCC23NCS1 + Cl (hydrogen chloride): chlorination of a saturated carbon | -118 | -116 | 20.3